## Vibrations, calculated (gas phase, harmonic)

### COC(=O)c1cnncc1NC(=O)[C@@H]1CS[C@@H](O)NC[C@H]1CN, C13H19N5O4S

Harmonic vibrations (cm^-1): 14, 25, 39, 51, 74, 84, 96, 115, 131, 142, 153, 164, 167, 191, 196, 232, 239, 258, 270, 278, 282, 308, 330, 342, 360, 384, 400, 419, 424, 431, 442, 509, 538, 560, 589, 618, 659, 687, 714, 746, 758, 770, 777, 801, 823, 832, 850, 856, 879, 909, 945, 946, 976, 985, 996, 1006, 1011, 1026, 1037, 1061, 1088, 1125, 1138, 1146, 1169, 1186, 1191, 1196, 1201, 1203, 1225, 1226, 1268, 1272, 1297, 1312, 1316, 1328, 1336, 1338, 1345, 1375, 1386, 1399, 1419, 1424, 1435, 1454, 1478, 1482, 1483, 1498, 1501, 1507, 1519, 1526, 1601, 1638, 1658, 1748, 1763, 2982, 3033, 3035, 3040, 3053, 3056, 3060, 3071, 3084, 3127, 3156, 3189, 3216, 3260, 3501, 3508, 3572, 3592, 3824
Zero-point energy: 888 kJ/mol
Entropy at 298.15 K (vibrations below 60 cm^-1 counted as 60): 656.7 J/(mol K)
Rotational constants (GHz): 0.404, 0.123, 0.109

### COC(=O)c1cnncc1OCc1cccn1CC(O)(O)CCO, C15H19N3O6

Harmonic vibrations (cm^-1): 19, 23, 38, 46, 62, 86, 107, 111, 116, 135, 142, 161, 165, 186, 207, 219, 251, 256, 273, 288, 293, 313, 338, 344, 371, 380, 395, 408, 422, 459, 486, 538, 554, 569, 578, 578, 599, 623, 629, 706, 740, 745, 747, 758, 796, 812, 818, 824, 867, 879, 883, 901, 903, 926, 967, 969, 1001, 1008, 1013, 1028, 1038, 1042, 1079, 1095, 1103, 1137, 1144, 1145, 1185, 1192, 1195, 1225, 1234, 1246, 1261, 1272, 1292, 1306, 1320, 1324, 1328, 1343, 1352, 1382, 1409, 1418, 1427, 1428, 1438, 1458, 1470, 1476, 1480, 1486, 1492, 1497, 1505, 1507, 1513, 1528, 1593, 1599, 1617, 1764, 3025, 3039, 3053, 3063, 3070, 3090, 3107, 3144, 3154, 3187, 3196, 3214, 3222, 3235, 3259, 3288, 3769, 3814, 3821
Zero-point energy: 904 kJ/mol
Entropy at 298.15 K (vibrations below 60 cm^-1 counted as 60): 659.1 J/(mol K)
Rotational constants (GHz): 0.304, 0.214, 0.153

### COC(=O)c1cnncn1, C5H5N3O2

Harmonic vibrations (cm^-1): 37, 106, 154, 158, 196, 324, 355, 357, 440, 491, 661, 747, 749, 824, 863, 950, 984, 992, 1023, 1067, 1125, 1180, 1186, 1231, 1266, 1322, 1375, 1469, 1486, 1498, 1506, 1568, 1600, 1784, 3070, 3154, 3191, 3212, 3225
Zero-point energy: 281 kJ/mol
Entropy at 298.15 K (vibrations below 60 cm^-1 counted as 60): 386.1 J/(mol K)
Rotational constants (GHz): 3.844, 0.864, 0.709

### COC(=O)c1cnnn1C(=O)c1ccccc1, C11H9N3O3

Harmonic vibrations (cm^-1): 23, 41, 50, 88, 102, 130, 142, 157, 199, 224, 256, 294, 334, 373, 410, 411, 458, 483, 592, 624, 664, 687, 700, 702, 728, 774, 807, 820, 861, 880, 928, 954, 979, 998, 1012, 1016, 1018, 1050, 1108, 1108, 1122, 1172, 1178, 1185, 1203, 1221, 1245, 1288, 1313, 1335, 1356, 1358, 1447, 1478, 1485, 1497, 1506, 1530, 1599, 1631, 1650, 1780, 1796, 3071, 3156, 3188, 3189, 3200, 3208, 3216, 3227, 3289
Zero-point energy: 504 kJ/mol
Entropy at 298.15 K (vibrations below 60 cm^-1 counted as 60): 508.1 J/(mol K)
Rotational constants (GHz): 0.882, 0.316, 0.260

### COC(=O)c1cnnnc1NN, C5H7N5O2

Harmonic vibrations (cm^-1): 58, 88, 106, 137, 154, 164, 169, 233, 255, 334, 357, 394, 406, 558, 566, 633, 662, 722, 768, 827, 832, 901, 985, 993, 1015, 1018, 1116, 1150, 1186, 1207, 1228, 1288, 1332, 1355, 1364, 1437, 1476, 1491, 1498, 1507, 1606, 1634, 1707, 1757, 3071, 3157, 3189, 3215, 3475, 3546, 3613
Zero-point energy: 370 kJ/mol
Entropy at 298.15 K (vibrations below 60 cm^-1 counted as 60): 441.1 J/(mol K)
Rotational constants (GHz): 1.472, 0.746, 0.498